**Conformers (calculated, isolated molecules, atoms numbered as in the SMILES, hydrogens last, ±0.4 kJ/mol)**

CN(/C=C/C1CCC1)COc1ccccc1

conformer	shape	relative energy (kJ/mol)
1	C1-N2-C3-C4 9°; C3-C4-C5-C6 128°; C1-N2-C9-O10 68°; N2-C9-O10-C11 -178°; C9-O10-C11-C12 -2°	0.00
2	C1-N2-C3-C4 10°; C3-C4-C5-C6 -125°; C1-N2-C9-O10 69°; N2-C9-O10-C11 -176°; C9-O10-C11-C12 178°	0.11
3	C1-N2-C3-C4 142°; C3-C4-C5-C6 -127°; C1-N2-C9-O10 -70°; N2-C9-O10-C11 -180°; C9-O10-C11-C12 -179°	4.99
4	C1-N2-C3-C4 -8°; C3-C4-C5-C6 -135°; C1-N2-C9-O10 66°; N2-C9-O10-C11 75°; C9-O10-C11-C12 -6°	8.92

CN(/C=C\C1CCC1)COc1ccccc1

conformer	shape	relative energy (kJ/mol)
1	C1-N2-C3-C4 148°; C3-C4-C5-C6 100°; C1-N2-C9-O10 -68°; N2-C9-O10-C11 -175°; C9-O10-C11-C12 -2°	0.00
2	C1-N2-C3-C4 -160°; C3-C4-C5-C6 147°; C1-N2-C9-O10 -62°; N2-C9-O10-C11 -179°; C9-O10-C11-C12 1°	3.71
3	C1-N2-C3-C4 -162°; C3-C4-C5-C6 -109°; C1-N2-C9-O10 -42°; N2-C9-O10-C11 -70°; C9-O10-C11-C12 -12°	4.37
4	C1-N2-C3-C4 38°; C3-C4-C5-C6 62°; C1-N2-C9-O10 67°; N2-C9-O10-C11 -180°; C9-O10-C11-C12 -180°	7.60

COC(=O)c1cc[nH]n1

conformer	shape	relative energy (kJ/mol)
1	C1-O2-C3-O4 0°; O2-C3-C5-C6 180°	0.00
2	C1-O2-C3-O4 0°; O2-C3-C5-C6 0°	3.18
3	C1-O2-C3-O4 169°; O2-C3-C5-C6 164°	31.19

CC(=O)NC/N=C/[C@H]1CO1

conformer	shape	relative energy (kJ/mol)
1	C1-C2-N4-C5 171°; C2-N4-C5-N6 -77°; N4-C5-N6-C7 109°; N6-C7-C8-C9 146°	0.00
2	C1-C2-N4-C5 -174°; C2-N4-C5-N6 82°; N4-C5-N6-C7 -111°; N6-C7-C8-C9 146°	3.36
3	C1-C2-N4-C5 178°; C2-N4-C5-N6 176°; N4-C5-N6-C7 -137°; N6-C7-C8-C9 146°	8.16
4	C1-C2-N4-C5 176°; C2-N4-C5-N6 -178°; N4-C5-N6-C7 -138°; N6-C7-C8-C9 147°	8.21
5	C1-C2-N4-C5 -178°; C2-N4-C5-N6 -156°; N4-C5-N6-C7 136°; N6-C7-C8-C9 148°	8.65

CC(=O)NC/N=C\[C@H]1CO1

conformer	shape	relative energy (kJ/mol)
1	C1-C2-N4-C5 -168°; C2-N4-C5-N6 80°; N4-C5-N6-C7 -108°; N6-C7-C8-C9 145°	0.00
2	C1-C2-N4-C5 -179°; C2-N4-C5-N6 176°; N4-C5-N6-C7 -180°; N6-C7-C8-C9 135°	4.40
3	C1-C2-N4-C5 179°; C2-N4-C5-N6 171°; N4-C5-N6-C7 -175°; N6-C7-C8-C9 -142°	17.68

C[Si](C)(CC(F)(F)F)c1cnc2c(c1)CC2

conformer	shape	relative energy (kJ/mol)
1	C1-Si2-C4-C5 -63°; Si2-C4-C5-F6 -60°; C1-Si2-C9-C10 -27°	0.00
2	C1-Si2-C4-C5 165°; Si2-C4-C5-F6 -66°; C1-Si2-C9-C10 19°	0.20